Computed bond lengths and angles (gas phase, atoms numbered as in the SMILES, hydrogens last)

**CC(=O)Nc1cc(OC(C)=O)[nH]n1**

| bond | length (Å) |
| --- | --- |
| C1-C2 | 1.509 |
| C2=O3 | 1.215 |
| C2-N4 | 1.367 |
| N4-C5 | 1.391 |
| C5:C6 | 1.407 |
| C6:C7 | 1.375 |
| C7-O8 | 1.366 |
| O8-C9 | 1.358 |
| C9-C10 | 1.495 |
| C9=O11 | 1.202 |
| C7:N12 | 1.345 |
| N12:N13 | 1.353 |
| N13:C5 | 1.327 |

| angle | value (degrees) |
| --- | --- |
| C1-C2-O3 | 122.3 |
| C1-C2-N4 | 114.8 |
| O3-C2-N4 | 123.0 |
| C2-N4-C5 | 125.6 |
| N4-C5-C6 | 129.4 |
| N4-C5-N13 | 117.4 |
| C6-C5-N13 | 113.2 |
| C5-C6-C7 | 102.4 |
| C6-C7-O8 | 125.1 |
| C6-C7-N12 | 108.8 |
| O8-C7-N12 | 126.2 |
| C7-O8-C9 | 121.3 |
| O8-C9-C10 | 109.9 |
| O8-C9-O11 | 123.9 |

**CC(=O)Oc1cc(C#N)[nH]n1**

| bond | length (Å) |
| --- | --- |
| C1-C2 | 1.496 |
| C2=O3 | 1.197 |
| C2-O4 | 1.365 |
| O4-C5 | 1.363 |
| C5:C6 | 1.407 |
| C6:C7 | 1.382 |
| C7-C8 | 1.420 |
| C8#N9 | 1.158 |
| C7:N10 | 1.353 |
| N10:N11 | 1.336 |
| N11:C5 | 1.326 |

| angle | value (degrees) |
| --- | --- |
| C1-C2-O3 | 126.5 |
| C1-C2-O4 | 109.4 |
| O3-C2-O4 | 124.1 |
| C2-O4-C5 | 120.6 |
| O4-C5-C6 | 131.9 |
| O4-C5-N11 | 115.1 |
| C6-C5-N11 | 113.0 |
| C5-C6-C7 | 103.0 |
| C6-C7-C8 | 130.8 |
| C6-C7-N10 | 107.2 |
| C8-C7-N10 | 122.0 |
| C7-C8-N9 | 179.1 |
| C7-N10-N11 | 112.7 |
| N10-N11-C5 | 104.1 |

**CC(=O)Oc1cc(C(N)=O)n[nH]1**

| bond | length (Å) |
| --- | --- |
| C1-C2 | 1.494 |
| C2=O3 | 1.201 |
| C2-O4 | 1.360 |
| O4-C5 | 1.366 |
| C5:C6 | 1.371 |
| C6:C7 | 1.406 |
| C7-C8 | 1.484 |
| C8-N9 | 1.352 |
| C8=O10 | 1.218 |
| C7:N11 | 1.331 |
| N11:N12 | 1.342 |
| N12:C5 | 1.353 |

| angle | value (degrees) |
| --- | --- |
| C1-C2-O3 | 126.3 |
| C1-C2-O4 | 109.9 |
| O3-C2-O4 | 123.8 |
| C2-O4-C5 | 121.3 |
| O4-C5-C6 | 125.9 |
| O4-C5-N12 | 126.0 |
| C6-C5-N12 | 108.2 |
| C5-C6-C7 | 103.2 |
| C6-C7-C8 | 126.4 |
| C6-C7-N11 | 112.4 |
| C8-C7-N11 | 121.1 |
| C7-C8-N9 | 114.4 |
| C7-C8-O10 | 121.5 |
| N9-C8-O10 | 124.2 |

**CC(=O)Oc1cc(O)[nH]n1**

| bond | length (Å) |
| --- | --- |
| C1-C2 | 1.498 |
| C2=O3 | 1.199 |
| C2-O4 | 1.358 |
| O4-C5 | 1.369 |
| C5:C6 | 1.413 |
| C6:C7 | 1.377 |
| C7-O8 | 1.347 |
| C7:N9 | 1.340 |
| N9:N10 | 1.359 |
| N10:C5 | 1.317 |

| angle | value (degrees) |
| --- | --- |
| C1-C2-O3 | 125.9 |
| C1-C2-O4 | 109.4 |
| O3-C2-O4 | 124.7 |
| C2-O4-C5 | 121.1 |
| O4-C5-C6 | 131.0 |
| O4-C5-N10 | 115.0 |
| C6-C5-N10 | 113.9 |
| C5-C6-C7 | 102.2 |
| C6-C7-O8 | 133.2 |
| C6-C7-N9 | 108.2 |
| O8-C7-N9 | 118.7 |
| C7-N9-N10 | 112.5 |
| N9-N10-C5 | 103.2 |